Computed bonds broken and formed (gas phase, 298.15 K, bond dissociation enthalpies in kcal/mol, ±0.5 kcal/mol)

CC(N)CCC=O + Br (hydrogen bromide) → CC(Br)CCC=O + N (ammonia)
Broken: C-N in CC(N)CCC=O 86.2, Br-H in Br (hydrogen bromide) 87.2
Formed: C-Br in CC(Br)CCC=O 72.3, N-H in N (ammonia) 107.2
ΔH = 173.4 - 179.5 = -6.1 kcal/mol